Electron affinities of radicals (computed, gas phase, 298.15 K, from a machine-learned potential, ±2 kJ/mol)

radical	anion	electron affinity (kJ/mol)
[C]#CCC(=O)OCC(=O)O	[C-]#CCC(=O)OCC(=O)O	367.6
C#C[CH]C(=O)OCC(=O)O	C#C[CH-]C(=O)OCC(=O)O	255.4
C#CCC(=O)O[CH]C(=O)O	C#CCC(=O)O[CH-]C(=O)O	194.7
C#CCC(=O)OCC([O])=O	C#CCC(=O)OCC(=O)[O-]	384.0
O=C1OC([S])CC1Cc1ccccc1	O=C1OC([S-])CC1Cc1ccccc1	277.2
O=C1OC(S)C[C]1Cc1ccccc1	O=C1OC(S)C[C-]1Cc1ccccc1	203.2
[CH2]C(=O)Oc1cc(C(C)C)oc1CN	[CH2-]C(=O)Oc1cc(C(C)C)oc1CN	217.7
CC(=O)Oc1cc(C(C)C)oc1C[NH]	CC(=O)Oc1cc(C(C)C)oc1C[NH-]	98.1
[S]c1cc2cccc(-c3ccccc3)c2[nH]1	[S-]c1cc2cccc(-c3ccccc3)c2[nH]1	236.2
SC1=Cc2cccc(-c3ccccc3)c2[N]1	Sc1cc2cccc(-c3ccccc3)c2[n-]1	265.2
CCC1C[CH]C(=O)C(C2CC2)C1	CCC1C[CH-]C(=O)C(C2CC2)C1	161.5
CCC1CCC(=O)[C](C2CC2)C1	CCC1CCC(=O)[C-](C2CC2)C1	143.4
[CH2]C(=O)Oc1cc(S(C)(=O)=O)cc(C(C)(C)C)n1	[CH2-]C(=O)Oc1cc(S(C)(=O)=O)cc(C(C)(C)C)n1	256.3
[CH2]S(=O)(=O)c1cc(OC(C)=O)nc(C(C)(C)C)c1	[CH2-]S(=O)(=O)c1cc(OC(C)=O)nc(C(C)(C)C)c1	264.1
O=C[CH]OC(=O)NCc1ccccc1	O=C[CH-]OC(=O)NCc1ccccc1	201.6
O=CCOC(=O)[N]Cc1ccccc1	O=CCOC(=O)[N-]Cc1ccccc1	311.5